## Conformers (computed, isolated molecules, atoms numbered as in the SMILES, hydrogens last, ±0.1 kcal/mol)

### c1ccc2c(c1)C[C@H](NC[C@]13CCCC[C@H]1CCC3)CCN2

{"conformer": "1", "shape": "C7-C8-N9-C10 69°; C8-N9-C10-C11 178°; N9-C10-C11-C12 -60°; C10 on C11 axial; C19 on C11 equatorial; C17 on C16 axial", "energy_above_the_lowest_kcal_per_mol": 0.00}
{"conformer": "2", "shape": "C7-C8-N9-C10 82°; C8-N9-C10-C11 -171°; N9-C10-C11-C12 -59°; C10 on C11 equatorial; C19 on C11 axial; C17 on C16 equatorial", "energy_above_the_lowest_kcal_per_mol": 1.58}
{"conformer": "3", "shape": "C7-C8-N9-C10 167°; C8-N9-C10-C11 -172°; N9-C10-C11-C12 -59°", "energy_above_the_lowest_kcal_per_mol": 2.54}
{"conformer": "4", "shape": "C7-C8-N9-C10 67°; C8-N9-C10-C11 170°; N9-C10-C11-C12 63°; C10 on C11 axial; C19 on C11 equatorial; C17 on C16 axial", "energy_above_the_lowest_kcal_per_mol": 2.66}
{"conformer": "5", "shape": "C7-C8-N9-C10 169°; C8-N9-C10-C11 -168°; N9-C10-C11-C12 -177°", "energy_above_the_lowest_kcal_per_mol": 3.72}

### c1ccc2c(c1)C[C@H](NC[C@@]13CCCC[C@H]1CCC3)CCN2

{"conformer": "1", "shape": "C7-C8-N9-C10 171°; C8-N9-C10-C11 -113°; N9-C10-C11-C12 61°; C10 on C11 axial; C19 on C11 equatorial; C17 on C16 equatorial", "energy_above_the_lowest_kcal_per_mol": 0.00}
{"conformer": "2", "shape": "C7-C8-N9-C10 66°; C8-N9-C10-C11 -172°; N9-C10-C11-C12 175°; C10 on C11 axial; C19 on C11 equatorial; C17 on C16 equatorial", "energy_above_the_lowest_kcal_per_mol": 0.79}
{"conformer": "3", "shape": "C7-C8-N9-C10 179°; C8-N9-C10-C11 -177°; N9-C10-C11-C12 57°; C10 on C11 axial; C19 on C11 equatorial; C17 on C16 equatorial", "energy_above_the_lowest_kcal_per_mol": 0.97}
{"conformer": "4", "shape": "C7-C8-N9-C10 178°; C8-N9-C10-C11 -177°; N9-C10-C11-C12 -73°; C10 on C11 axial; C19 on C11 equatorial; C17 on C16 equatorial", "energy_above_the_lowest_kcal_per_mol": 1.02}
{"conformer": "5", "shape": "C7-C8-N9-C10 176°; C8-N9-C10-C11 -105°; N9-C10-C11-C12 177°; C10 on C11 axial; C19 on C11 equatorial; C17 on C16 equatorial", "energy_above_the_lowest_kcal_per_mol": 2.50}

### c1ccc2c(c1)C[C@H](NC[C@@]13CCCC[C@@H]1CCC3)CCN2

{"conformer": "1", "shape": "C7-C8-N9-C10 168°; C8-N9-C10-C11 -172°; N9-C10-C11-C12 64°; C10 on C11 axial; C19 on C11 equatorial; C17 on C16 axial", "energy_above_the_lowest_kcal_per_mol": 0.00}
{"conformer": "2", "shape": "C7-C8-N9-C10 71°; C8-N9-C10-C11 98°; N9-C10-C11-C12 58°; C10 on C11 axial; C19 on C11 equatorial; C17 on C16 axial", "energy_above_the_lowest_kcal_per_mol": 0.39}
{"conformer": "3", "shape": "C7-C8-N9-C10 -65°; C8-N9-C10-C11 175°; N9-C10-C11-C12 61°; C10 on C11 axial; C19 on C11 equatorial; C17 on C16 axial", "energy_above_the_lowest_kcal_per_mol": 1.27}
{"conformer": "4", "shape": "C7-C8-N9-C10 172°; C8-N9-C10-C11 -179°; N9-C10-C11-C12 59°; C10 on C11 equatorial; C19 on C11 axial; C17 on C16 equatorial", "energy_above_the_lowest_kcal_per_mol": 1.47}
{"conformer": "5", "shape": "C7-C8-N9-C10 67°; C8-N9-C10-C11 171°; N9-C10-C11-C12 -56°; C10 on C11 axial; C19 on C11 equatorial; C17 on C16 axial", "energy_above_the_lowest_kcal_per_mol": 1.70}

### CS[C@H]1C[C@@H](c2ccccc2)CCC1=O

{"conformer": "1", "shape": "C1-S2-C3-C4 173°; C4-C5-C6-C7 -120°", "energy_above_the_lowest_kcal_per_mol": 0.00}
{"conformer": "2", "shape": "C1-S2-C3-C4 -62°; C4-C5-C6-C7 -118°", "energy_above_the_lowest_kcal_per_mol": 0.43}
{"conformer": "3", "shape": "C1-S2-C3-C4 170°; C4-C5-C6-C7 -119°", "energy_above_the_lowest_kcal_per_mol": 1.07}
{"conformer": "4", "shape": "C1-S2-C3-C4 171°; C4-C5-C6-C7 67°", "energy_above_the_lowest_kcal_per_mol": 1.16}

### C[C@H]1CC[C@H]2[C@H](CN[C@H]2[N+](=O)[O-])C[C@H]1F

{"conformer": "1", "shape": "N8-C9-N10-O11 -147°", "energy_above_the_lowest_kcal_per_mol": 0.00}
{"conformer": "2", "shape": "N8-C9-N10-O11 45°", "energy_above_the_lowest_kcal_per_mol": 0.19}
{"conformer": "3", "shape": "N8-C9-N10-O11 -157°", "energy_above_the_lowest_kcal_per_mol": 2.42}
{"conformer": "4", "shape": "N8-C9-N10-O11 177°", "energy_above_the_lowest_kcal_per_mol": 3.69}

### C[C@H]1CC[C@H]2[C@H](CN[C@@H]2[N+](=O)[O-])C[C@H]1F

{"conformer": "1", "shape": "N8-C9-N10-O11 3°", "energy_above_the_lowest_kcal_per_mol": 0.00}
{"conformer": "2", "shape": "N8-C9-N10-O11 177°", "energy_above_the_lowest_kcal_per_mol": 2.71}
{"conformer": "3", "shape": "N8-C9-N10-O11 -30°", "energy_above_the_lowest_kcal_per_mol": 4.03}